Calculated positions (Å) and forces (kcal/mol/Å, ±0.2), a distorted molecule. Atoms in the order of the SMILES, hydrogens last

C=C/N=C\C=C\c1cccs1

Energy above the relaxed shape: 179.2 kcal/mol

atom  x (Å)   y (Å)   z (Å)   Fx (kcal/mol/Å)  Fy (kcal/mol/Å)  Fz (kcal/mol/Å)
C1    2.371   -3.955  -1.216  134.7            318.4            -198.8
C2    2.003   -2.604  -0.988  -112.7           -140.4           114.1
N3    2.295   -1.611  -1.708  -31.1            168.9            -54.3
C4    1.474   -0.222  -1.603  41.7             -247.3           86.7
C5    0.603   -0.091  -0.495  -15.3            -88.5            3.2
C6    0.194   1.151   -0.426  -111.2           48.9             63.1
C7    -1.011  1.418   0.586   46.3             50.0             -75.2
C8    -1.622  2.630   0.719   69.1             90.5             -43.2
C9    -2.450  2.726   1.839   -13.9            184.1            -70.2
C10   -2.704  1.652   2.455   67.0             -88.7            -35.2
S11   -1.854  0.449   1.596   2.7              -108.6           47.6
H12   2.274   -4.752  -0.830  -46.6            -233.1           131.7
H13   3.288   -3.826  -2.025  -52.6            -27.2            38.6
H14   1.091   -2.753  -0.078  47.9             34.9             -47.8
H15   1.860   0.533   -2.101  39.7             72.2             -57.5
H16   0.034   -1.102  0.235   53.3             79.2             -57.7
H17   0.468   1.900   -1.211  -8.9             -9.5             29.8
H18   -1.213  3.570   0.085   -28.0            -50.8            38.6
H19   -2.958  3.705   1.989   8.3              -20.9            6.7
H20   -3.490  1.450   2.983   -90.6            -31.9            79.7